## Bonds broken and formed (computed, gas phase, 298.15 K, bond dissociation enthalpies in kcal/mol, ±0.5 kcal/mol)

CC(O[N+](=O)[O-])c1ccncc1 + CCl -> CO[N+](=O)[O-] + CC(Cl)c1ccncc1; broken O-C in CC(O[N+](=O)[O-])c1ccncc1 71.8, C-Cl in CCl 83.6; formed O-C in CO[N+](=O)[O-] 81.4, C-Cl in CC(Cl)c1ccncc1 72.2; ΔH 155.4 - 153.6 = 1.8 kcal/mol

CCC(C)O[N+](=O)[O-] + OO -> CC(CCO)O[N+](=O)[O-] + O; broken C-H in CCC(C)O[N+](=O)[O-] 101.9, O-O in OO 50.1; formed C-O in CC(CCO)O[N+](=O)[O-] 95.0, H-O in O 118.6; ΔH 152.0 - 213.6 = -61.6 kcal/mol

CCCCO[N+](=O)[O-] + BrBr -> O=[N+]([O-])OCCCCBr + Br; broken C-H in CCCCO[N+](=O)[O-] 101.5, Br-Br in BrBr 46.0; formed C-Br in O=[N+]([O-])OCCCCBr 71.2, H-Br in Br 87.2; ΔH 147.5 - 158.4 = -10.9 kcal/mol

COCC(C)O[N+](=O)[O-] + CCl -> C + COCC(CCl)O[N+](=O)[O-]; broken H-C in COCC(C)O[N+](=O)[O-] 103.2, C-Cl in CCl 83.6; formed H-C in C 104.7, C-Cl in COCC(CCl)O[N+](=O)[O-] 84.3; ΔH 186.8 - 189.0 = -2.2 kcal/mol

COCCCO[N+](=O)[O-] + O -> COC(O)CCO[N+](=O)[O-] + [H][H]; broken C-H in COCCCO[N+](=O)[O-] 95.7, O-H in O 118.6; formed C-O in COC(O)CCO[N+](=O)[O-] 99.7, H-H in [H][H] 104.1; ΔH 214.3 - 203.8 = 10.5 kcal/mol